Relaxed molecules: calculated positions (Å); atoms in no particular order

{"atoms": ["C", "O", "H", "C", "F", "O", "H", "H", "H", "C", "C", "H", "H", "H", "C"],
 "positions": [[1.28, -1.516, -1.385], [2.514, -1.465, 0.65], [-3.173, 1.532, 1.235], [1.56, -1.054, 0.021], [-1.273, 2.617, 0.032], [-2.616, 0.941, 0.723], [-0.98, 1.659, 1.748], [2.054, -2.213, -1.687], [1.262, -0.668, -2.068], [-0.441, 0.432, 0.064], [0.648, -0.067, 0.649], [0.306, -2.003, -1.439], [0.929, 0.231, 1.652], [-0.746, 0.148, -0.935], [-1.324, 1.423, 0.74]]}

Bonds of each atom but hydrogen, with their lengths:
C1: C4 1.506, H8 1.084, H9 1.089, H12 1.090
O2: C4 1.214
C4: C1 1.506, O2 1.214, C11 1.483
F5: C15 1.389
O6: H3 0.960, C15 1.379
C10: C11 1.333, H14 1.082, C15 1.490
C11: C4 1.483, C10 1.333, H13 1.083
C15: F5 1.389, O6 1.379, H7 1.091, C10 1.490

Double bonds: O2=C4, C10=C11

C15 [C@H]: H7, O6, F5 anticlockwise seen from C10
C11=C10 E: C4 and C15 on opposite sides

SMILES: CC(=O)/C=C/[C@H](O)F

Atoms in the order of the SMILES: C1, C4, O2, C11, C10, C15, O6, F5

{"atoms": ["C", "H", "H", "H", "H", "H", "C", "H", "C", "O", "C", "C", "C", "C", "C", "H", "O", "H", "H", "H", "H", "H", "H", "C", "H", "H", "C", "H"],
 "positions": [[-2.497, -2.395, 2.005], [-0.115, 4.193, -0.134], [2.059, 1.633, -2.871], [-0.189, -3.932, 2.168], [-2.022, -2.867, -0.034], [-3.218, -3.203, 2.127], [1.782, 4.263, -1.287], [1.54, 5.214, -1.734], [0.711, 0.134, -0.432], [1.389, 0.506, 0.495], [0.796, 3.65, -0.333], [-0.504, -1.626, 0.75], [-0.29, -0.952, -0.381], [0.972, 3.067, -1.705], [-1.488, -2.739, 0.911], [-0.832, -1.167, -1.291], [0.772, 0.655, -1.671], [2.496, 1.674, -1.147], [0.082, -1.352, 1.624], [-1.988, -2.253, 2.96], [1.187, 3.077, 0.494], [-1.47, -4.854, 1.378], [0.177, 3.242, -2.417], [1.678, 1.76, -1.859], [2.832, 4.107, -1.087], [-0.064, -4.316, 0.45], [-0.757, -4.04, 1.243], [-3.039, -1.481, 1.772]]}

Bonds of each atom but hydrogen, with their lengths:
C1: H6 1.090, C15 1.527, H20 1.091, H28 1.088
C7: H8 1.078, C11 1.503, C14 1.504, H25 1.080
C9: O10 1.207, C13 1.478, O17 1.345
O10: C9 1.207
C11: H2 1.079, C7 1.503, C14 1.501, H21 1.079
C12: C13 1.334, C15 1.494, H19 1.087
C13: C9 1.478, C12 1.334, H16 1.081
C14: C7 1.504, C11 1.501, H23 1.081, C24 1.493
C15: C1 1.527, H5 1.093, C12 1.494, C27 1.529
O17: C9 1.345, C24 1.441
C24: H3 1.089, C14 1.493, O17 1.441, H18 1.088
C27: H4 1.091, C15 1.529, H22 1.090, H26 1.089

Double bonds: C9=O10, C12=C13

C12=C13 E: C15 and C9 on opposite sides

SMILES: CC(C)/C=C/C(=O)OCC1CC1

Atoms in the order of the SMILES: C1, C15, C27, C12, C13, C9, O10, O17, C24, C14, C11, C7